## Electron affinities of radicals (calculated, isolated molecules, 298.15 K, ±2 kJ/mol)

radical: anion, electron affinity (kJ/mol)
Clc1ccc2c(c1)[N]C(C1CC1)=N2: Clc1ccc2nc(C3CC3)[n-]c2c1, 311.8